**Bond strengths, calculated (gas phase, 298.15 K, some bonds left out, machine-learned potential, ±2 kJ/mol)**

O=C1CC(F)CCN1[N+](=O)[O-]:

bond: radicals formed, bond dissociation enthalpy (kJ/mol)
- C-F: O=C1C[CH]CCN1[N+](=O)[O-] + fluorine atom ([F]), 477
- C-H: O=C1[CH]C(F)CCN1[N+](=O)[O-] + hydrogen atom ([H]), 404
- C-H: O=C1C[C](F)CCN1[N+](=O)[O-] + hydrogen atom ([H]), 417
- C-H: O=C1CC(F)[CH]CN1[N+](=O)[O-] + hydrogen atom ([H]), 428
- C-H: O=C1CC(F)C[CH]N1[N+](=O)[O-] + hydrogen atom ([H]), 403
- N-N: O=C1CC(F)CC[N]1 + O=[N+][O-], 186

CCCOC(=O)C(C)N:

- C-C: methyl radical ([CH3]) + [CH2]COC(=O)C(C)N, 380
- C-C: ethyl radical ([CH2]C) + [CH2]OC(=O)C(C)N, 374
- C-O: CCC[O] + CC(N)[C]=O, 416
- C-C: CCCO[C]=O + C[CH]N, 360
- C-C: CCCOC(=O)[CH]N + methyl radical ([CH3]), 299
- C-N: C[CH]C(=O)OCCC + amino radical ([NH2]), 335
- C-H: [CH2]CCOC(=O)C(C)N + hydrogen atom ([H]), 426
- C-H: C[CH]COC(=O)C(C)N + hydrogen atom ([H]), 416
- C-H: CC[CH]OC(=O)C(C)N + hydrogen atom ([H]), 411
- C-H: CCCOC(=O)[C](C)N + hydrogen atom ([H]), 332
- C-H: [CH2]C(N)C(=O)OCCC + hydrogen atom ([H]), 428
- N-H: CCCOC(=O)C(C)[NH] + hydrogen atom ([H]), 424

C=CC1CCN(CC)C(=O)C1:

- C-C: vinyl radical ([CH]=C) + CCN1CC[CH]CC1=O, 417
- C-N: C=CC1CC[N]C(=O)C1 + ethyl radical ([CH2]C), 388
- C-C: [CH2]N1CCC(C=C)CC1=O + methyl radical ([CH3]), 348
- C-H: [CH]=CC1CCN(CC)C(=O)C1 + hydrogen atom ([H]), 464
- C-H: C=[C]C1CCN(CC)C(=O)C1 + hydrogen atom ([H]), 450
- C-H: C=C[C]1CCN(CC)C(=O)C1 + hydrogen atom ([H]), 350
- C-H: C=CC1[CH]CN(CC)C(=O)C1 + hydrogen atom ([H]), 418
- C-H: C=CC1C[CH]N(CC)C(=O)C1 + hydrogen atom ([H]), 378
- C-H: C=CC1CCN([CH]C)C(=O)C1 + hydrogen atom ([H]), 395
- C-H: [CH2]CN1CCC(C=C)CC1=O + hydrogen atom ([H]), 427
- C-H: C=CC1[CH]C(=O)N(CC)CC1 + hydrogen atom ([H]), 394

C=CC1CCO1:

- C-C: vinyl radical ([CH]=C) + [CH]1CCO1, 412
- C-H: [CH]=CC1CCO1 + hydrogen atom ([H]), 467
- C-H: C=[C]C1CCO1 + hydrogen atom ([H]), 455
- C-H: C=C[C]1CCO1 + hydrogen atom ([H]), 334
- C-H: C=CC1[CH]CO1 + hydrogen atom ([H]), 428
- C-H: C=CC1C[CH]O1 + hydrogen atom ([H]), 399

CC=COOC:

- C-C: methyl radical ([CH3]) + [CH]=COOC, 432
- C-O: [CH]=CC + CO[O], 338
- O-O: CC=C[O] + methoxy radical (C[O]), 50
- C-O: CC=CO[O] + methyl radical ([CH3]), 281
- C-H: [CH2]C=COOC + hydrogen atom ([H]), 360
- C-H: C[C]=COOC + hydrogen atom ([H]), 463

NC(=O)N1CC(CO)CC1=O:

- C-N: amino radical ([NH2]) + O=[C]N1CC(CO)CC1=O, 440
- C-N: N[C]=O + O=C1CC(CO)C[N]1, 433
- C-C: NC(=O)N1C[CH]CC1=O + [CH2]O, 356
- C-O: [CH2]C1CC(=O)N(C(N)=O)C1 + hydroxyl radical ([OH]), 396
- N-H: [NH]C(=O)N1CC(CO)CC1=O + hydrogen atom ([H]), 484
- C-H: NC(=O)N1[CH]C(CO)CC1=O + hydrogen atom ([H]), 398
- C-H: NC(=O)N1C[C](CO)CC1=O + hydrogen atom ([H]), 410
- C-H: NC(=O)N1CC([CH]O)CC1=O + hydrogen atom ([H]), 398
- O-H: NC(=O)N1CC(C[O])CC1=O + hydrogen atom ([H]), 441
- C-H: NC(=O)N1CC(CO)[CH]C1=O + hydrogen atom ([H]), 397

NC(=O)c1ccc(S)cn1:

- C-N: amino radical ([NH2]) + O=[C]c1ccc(S)cn1, 438
- C-C: N[C]=O + Sc1cc[c]nc1, 422
- C-S: NC(=O)c1cc[c]cn1 + sulfanyl radical ([SH]), 370
- N-H: [NH]C(=O)c1ccc(S)cn1 + hydrogen atom ([H]), 486
- C-H: NC(=O)c1[c]cc(S)cn1 + hydrogen atom ([H]), 484
- C-H: NC(=O)c1c[c]c(S)cn1 + hydrogen atom ([H]), 471
- S-H: NC(=O)c1ccc([S])cn1 + hydrogen atom ([H]), 340
- C-H: NC(=O)c1ccc(S)[c]n1 + hydrogen atom ([H]), 452